**Computed conformers (isolated molecules, atoms numbered as in the SMILES, hydrogens last, ±0.1 kcal/mol)**

CC(=O)OC1=C[C@H](Oc2ccccc2)C1:

conformer: shape, ΔE (kcal/mol)
1: C1-C2-O4-C5 180°; C2-O4-C5-C6 1°; C6-C7-O8-C9 -175°; C7-O8-C9-C10 -178°, 0.00
2: C1-C2-O4-C5 180°; C2-O4-C5-C6 -1°; C6-C7-O8-C9 76°; C7-O8-C9-C10 180°, 0.20
3: C1-C2-O4-C5 -177°; C2-O4-C5-C6 179°; C6-C7-O8-C9 -174°; C7-O8-C9-C10 -178°, 1.20

CC(C)(C)C/C=C/C(=O)CCc1ccccc1:

1: C1-C2-C5-C6 -57°; C2-C5-C6-C7 -113°; C6-C7-C8-O9 -168°; C7-C8-C10-C11 -118°; C8-C10-C11-C12 67°, 0.00
2: C1-C2-C5-C6 60°; C2-C5-C6-C7 -115°; C6-C7-C8-O9 -179°; C7-C8-C10-C11 180°; C8-C10-C11-C12 -180°, 1.59
3: C1-C2-C5-C6 65°; C2-C5-C6-C7 -111°; C6-C7-C8-O9 -177°; C7-C8-C10-C11 163°; C8-C10-C11-C12 -75°, 1.69
4: C1-C2-C5-C6 63°; C2-C5-C6-C7 -113°; C6-C7-C8-O9 4°; C7-C8-C10-C11 159°; C8-C10-C11-C12 -73°, 1.76
5: C1-C2-C5-C6 179°; C2-C5-C6-C7 115°; C6-C7-C8-O9 0°; C7-C8-C10-C11 179°; C8-C10-C11-C12 180°, 1.86

CC(=O)CCC(=S)OCc1ccc(C)cc1:

1: C1-C2-C4-C5 161°; C2-C4-C5-C6 -63°; C4-C5-C6-S7 174°; C5-C6-O8-C9 174°; C6-O8-C9-C10 -167°, 0.00
2: C1-C2-C4-C5 135°; C2-C4-C5-C6 -65°; C4-C5-C6-S7 -63°; C5-C6-O8-C9 -170°; C6-O8-C9-C10 77°, 0.47
3: C1-C2-C4-C5 -62°; C2-C4-C5-C6 -62°; C4-C5-C6-S7 -101°; C5-C6-O8-C9 -172°; C6-O8-C9-C10 175°, 0.51
4: C1-C2-C4-C5 -174°; C2-C4-C5-C6 -178°; C4-C5-C6-S7 -104°; C5-C6-O8-C9 -178°; C6-O8-C9-C10 179°, 1.20
5: C1-C2-C4-C5 173°; C2-C4-C5-C6 177°; C4-C5-C6-S7 86°; C5-C6-O8-C9 176°; C6-O8-C9-C10 177°, 1.48

C=Cc1ncccc1C(=O)Nc1ocnc1C#N:

1: C1-C2-C3-N4 17°; C7-C8-C9-O10 48°; C8-C9-N11-C12 6°; C9-N11-C12-O13 -133°, 0.00
2: C1-C2-C3-N4 -17°; C7-C8-C9-O10 -48°; C8-C9-N11-C12 -5°; C9-N11-C12-O13 -38°, 0.97
3: C1-C2-C3-N4 22°; C7-C8-C9-O10 35°; C8-C9-N11-C12 174°; C9-N11-C12-O13 54°, 0.98
4: C1-C2-C3-N4 -1°; C7-C8-C9-O10 137°; C8-C9-N11-C12 -177°; C9-N11-C12-O13 -57°, 1.20
5: C1-C2-C3-N4 1°; C7-C8-C9-O10 -127°; C8-C9-N11-C12 18°; C9-N11-C12-O13 -126°, 1.60

Nc1ccc(COC(=O)OCCF)cc1:

1: H16-N1-C2-C3 27°; C4-C5-C6-O7 -78°; C5-C6-O7-C8 -81°; C6-O7-C8-O9 -5°; O7-C8-O10-C11 -180°, 0.00
2: H16-N1-C2-C3 157°; C4-C5-C6-O7 78°; C5-C6-O7-C8 81°; C6-O7-C8-O9 5°; O7-C8-O10-C11 179°, 0.10
3: H16-N1-C2-C3 27°; C4-C5-C6-O7 -79°; C5-C6-O7-C8 -83°; C6-O7-C8-O9 -5°; O7-C8-O10-C11 179°, 0.11
4: H16-N1-C2-C3 -157°; C4-C5-C6-O7 99°; C5-C6-O7-C8 -82°; C6-O7-C8-O9 -5°; O7-C8-O10-C11 180°, 0.38
5: H16-N1-C2-C3 157°; C4-C5-C6-O7 82°; C5-C6-O7-C8 84°; C6-O7-C8-O9 5°; O7-C8-O10-C11 -179°, 1.01

C1CC1[C@H]1CC[C@H]1[C@H]1CO1:

1: C2-C3-C4-C5 166°; C6-C7-C8-C9 -41°, 0.00
2: C2-C3-C4-C5 97°; C6-C7-C8-C9 -36°, 0.07
3: C2-C3-C4-C5 99°; C6-C7-C8-C9 -158°, 1.13
4: C2-C3-C4-C5 52°; C6-C7-C8-C9 -36°, 1.27
5: C2-C3-C4-C5 -72°; C6-C7-C8-C9 -41°, 3.36